Conformers of O[C@H](c1ccon1)c1cc(COc2nnn[nH]2)no1, calculated (gas phase, atoms numbered as in the SMILES, hydrogens last, ±0.4 kJ/mol)

conformer,shape,ΔE (kJ/mol)
1,H20-O1-C2-C3 -3°; O1-C2-C3-C4 -176°; O1-C2-C8-C9 12°; C9-C10-C11-O12 77°; C10-C11-O12-C13 -84°; hydrogen bond O1-H···N7 2.06 Å,0.00
2,H20-O1-C2-C3 -3°; O1-C2-C3-C4 -177°; O1-C2-C8-C9 10°; C9-C10-C11-O12 75°; C10-C11-O12-C13 -83°; hydrogen bond O1-H···N7 2.07 Å,0.03
3,H20-O1-C2-C3 -6°; O1-C2-C3-C4 -174°; O1-C2-C8-C9 12°; C9-C10-C11-O12 -75°; C10-C11-O12-C13 83°; hydrogen bond O1-H···N7 2.07 Å,0.08
4,H20-O1-C2-C3 -9°; O1-C2-C3-C4 -174°; O1-C2-C8-C9 12°; C9-C10-C11-O12 -58°; C10-C11-O12-C13 175°; hydrogen bond O1-H···N7 2.06 Å,3.77
5,H20-O1-C2-C3 -57°; O1-C2-C3-C4 -61°; O1-C2-C8-C9 -119°; C9-C10-C11-O12 74°; C10-C11-O12-C13 -83°,5.66